Bond strengths, computed (gas phase, 298.15 K, ±3 kJ/mol):

CN(C)c1cc([Si](C)(C)C)c2ccccc2n1:

bond,radicals formed,bond dissociation enthalpy (kJ/mol)
C-H,CN(C)c1cc([Si](C)(C)C)c2ccc[c]c2n1 + hydrogen atom ([H]),478.3
C-H,CN(C)c1cc([Si](C)(C)C)c2c[c]ccc2n1 + hydrogen atom ([H]),473.0
C-H,CN(C)c1cc([Si](C)(C)C)c2cc[c]cc2n1 + hydrogen atom ([H]),470.5
C-H,CN(C)c1cc([Si](C)(C)C)c2[c]cccc2n1 + hydrogen atom ([H]),461.9
C-H,CN(C)c1[c]c([Si](C)(C)C)c2ccccc2n1 + hydrogen atom ([H]),451.3
C-Si,CN(C)c1c[c]c2ccccc2n1 + C[Si](C)C,427.9
C-H,[CH2][Si](C)(C)c1cc(N(C)C)nc2ccccc12 + hydrogen atom ([H]),421.8
C-N,C[N]C + C[Si](C)(C)c1c[c]nc2ccccc12,399.7
C-Si,CN(C)c1cc([Si](C)C)c2ccccc2n1 + methyl radical ([CH3]),382.3
C-H,[CH2]N(C)c1cc([Si](C)(C)C)c2ccccc2n1 + hydrogen atom ([H]),377.3
C-N,methyl radical ([CH3]) + C[N]c1cc([Si](C)(C)C)c2ccccc2n1,310.2

CN(C)c1cc2c[nH]nc2c(S(N)(=O)=O)n1:

bond,radicals formed,bond dissociation enthalpy (kJ/mol)
C-H,CN(C)c1cc2[c][nH]nc2c(S(N)(=O)=O)n1 + hydrogen atom ([H]),505.3
C-H,CN(C)c1[c]c2c[nH]nc2c(S(N)(=O)=O)n1 + hydrogen atom ([H]),472.3
N-H,CN(C)c1cc2c[nH]nc2c(S([NH])(=O)=O)n1 + hydrogen atom ([H]),451.7
C-N,C[N]C + NS(=O)(=O)c1n[c]cc2c[nH]nc12,409.7
C-H,[CH2]N(C)c1cc2c[nH]nc2c(S(N)(=O)=O)n1 + hydrogen atom ([H]),378.4
N-H,CN(C)c1cc2c(c(S(N)(=O)=O)n1)=N[N]C=2 + hydrogen atom ([H]),363.2
N-S,CN(C)c1cc2c[nH]nc2c([S](=O)=O)n1 + amino radical ([NH2]),331.6
C-S,CN(C)c1cc2c[nH]nc2[c]n1 + N[S](=O)=O,318.8
C-N,methyl radical ([CH3]) + C[N]c1cc2c[nH]nc2c(S(N)(=O)=O)n1,298.0

CN(C)c1cc[nH]c1:

bond,radicals formed,bond dissociation enthalpy (kJ/mol)
C-H,CN(C)c1c[c][nH]c1 + hydrogen atom ([H]),499.4
C-H,CN(C)c1[c]c[nH]c1 + hydrogen atom ([H]),498.2
C-H,CN(C)c1[c][nH]cc1 + hydrogen atom ([H]),466.6
C-N,C[N]C + [c]1cc[nH]c1,413.3
C-H,[CH2]N(C)c1cc[nH]c1 + hydrogen atom ([H]),380.6
N-H,CN(C)C1=C[N]C=C1 + hydrogen atom ([H]),349.1
C-N,methyl radical ([CH3]) + C[N]c1cc[nH]c1,278.9

CN(C)c1ccc(C(=O)Nc2ccc(S)c(C#N)c2)cc1:

bond,radicals formed,bond dissociation enthalpy (kJ/mol)
C-C,CN(C)c1ccc(C(=O)Nc2c[c]c(S)cc2)cc1 + [C]#N,562.0
C-H,CN(C)c1ccc(C(=O)Nc2[c]c(C#N)c(S)cc2)cc1 + hydrogen atom ([H]),479.1
C-H,CN(C)c1ccc(C(=O)Nc2c[c]c(S)c(C#N)c2)cc1 + hydrogen atom ([H]),475.5
C-H,CN(C)c1ccc(C(=O)Nc2[c]cc(S)c(C#N)c2)cc1 + hydrogen atom ([H]),473.6
C-H,CN(C)c1[c]cc(C(=O)Nc2ccc(S)c(C#N)c2)cc1 + hydrogen atom ([H]),466.6
C-H,CN(C)c1c[c]c(C(=O)Nc2ccc(S)c(C#N)c2)cc1 + hydrogen atom ([H]),458.8
C-N,CN(C)c1ccc(C([NH])=O)cc1 + N#Cc1c[c]ccc1S,455.7
C-C,CN(C)c1cc[c]cc1 + N#Cc1cc(N[C]=O)ccc1S,438.8
C-N,C[N]C + N#Cc1cc(NC(=O)c2cc[c]cc2)ccc1S,404.8
N-H,CN(C)c1ccc(C(=O)[N]c2ccc(S)c(C#N)c2)cc1 + hydrogen atom ([H]),392.2
C-H,[CH2]N(C)c1ccc(C(=O)Nc2ccc(S)c(C#N)c2)cc1 + hydrogen atom ([H]),378.8
C-S,CN(C)c1ccc(C(=O)Nc2cc[c]c(C#N)c2)cc1 + sulfanyl radical ([SH]),377.6
C-N,CN(C)c1ccc([C]=O)cc1 + N#Cc1cc([NH])ccc1S,341.2
S-H,CN(C)c1ccc(C(=O)Nc2ccc([S])c(C#N)c2)cc1 + hydrogen atom ([H]),336.8
C-N,methyl radical ([CH3]) + C[N]c1ccc(C(=O)Nc2ccc(S)c(C#N)c2)cc1,299.2

CN(C)c1ccc2ncnc(N)c2c1:

bond,radicals formed,bond dissociation enthalpy (kJ/mol)
C-H,CN(C)c1c[c]c2ncnc(N)c2c1 + hydrogen atom ([H]),480.3
C-H,CN(C)c1[c]cc2ncnc(N)c2c1 + hydrogen atom ([H]),463.4
C-H,CN(C)c1[c]c2c(N)ncnc2cc1 + hydrogen atom ([H]),462.5
C-H,CN(C)c1ccc2n[c]nc(N)c2c1 + hydrogen atom ([H]),452.9
C-N,CN(C)c1ccc2ncn[c]c2c1 + amino radical ([NH2]),443.1
C-N,C[N]C + Nc1ncnc2cc[c]cc12,399.4
N-H,CN(C)c1ccc2ncnc([NH])c2c1 + hydrogen atom ([H]),394.3
C-H,[CH2]N(C)c1ccc2ncnc(N)c2c1 + hydrogen atom ([H]),377.9
C-N,methyl radical ([CH3]) + C[N]c1ccc2ncnc(N)c2c1,288.2

CN(C)c1cccc(Cl)c1NS(=O)(=O)c1ccccn1:

bond,radicals formed,bond dissociation enthalpy (kJ/mol)
C-H,CN(C)c1cccc(Cl)c1NS(=O)(=O)c1[c]cccn1 + hydrogen atom ([H]),483.3
C-H,CN(C)c1cc[c]c(Cl)c1NS(=O)(=O)c1ccccn1 + hydrogen atom ([H]),480.3
C-H,CN(C)c1cccc(Cl)c1NS(=O)(=O)c1cc[c]cn1 + hydrogen atom ([H]),476.1
C-H,CN(C)c1[c]ccc(Cl)c1NS(=O)(=O)c1ccccn1 + hydrogen atom ([H]),473.1
C-H,CN(C)c1c[c]cc(Cl)c1NS(=O)(=O)c1ccccn1 + hydrogen atom ([H]),472.6
C-H,CN(C)c1cccc(Cl)c1NS(=O)(=O)c1c[c]ccn1 + hydrogen atom ([H]),470.4
C-H,CN(C)c1cccc(Cl)c1NS(=O)(=O)c1ccc[c]n1 + hydrogen atom ([H]),453.0
C-N,CN(C)c1[c]c(Cl)ccc1 + [NH]S(=O)(=O)c1ccccn1,434.4
C-Cl,CN(C)c1ccc[c]c1NS(=O)(=O)c1ccccn1 + chlorine atom ([Cl]),396.9
C-N,C[N]C + O=S(=O)(Nc1[c]cccc1Cl)c1ccccn1,393.4
N-H,CN(C)c1cccc(Cl)c1[N]S(=O)(=O)c1ccccn1 + hydrogen atom ([H]),392.3
C-H,[CH2]N(C)c1cccc(Cl)c1NS(=O)(=O)c1ccccn1 + hydrogen atom ([H]),384.4
C-S,CN(C)c1cccc(Cl)c1N[S](=O)=O + [c]1ccccn1,328.5
C-N,methyl radical ([CH3]) + C[N]c1cccc(Cl)c1NS(=O)(=O)c1ccccn1,289.5
N-S,CN(C)c1cccc(Cl)c1[NH] + O=[S](=O)c1ccccn1,249.0

CN(C)c1cccc(NC(=O)Nc2ccccc2)c1:

bond,radicals formed,bond dissociation enthalpy (kJ/mol)
C-H,CN(C)c1cccc(NC(=O)Nc2cc[c]cc2)c1 + hydrogen atom ([H]),474.4
C-H,CN(C)c1cccc(NC(=O)Nc2[c]cccc2)c1 + hydrogen atom ([H]),472.3
C-H,CN(C)c1cc[c]c(NC(=O)Nc2ccccc2)c1 + hydrogen atom ([H]),471.9
C-H,CN(C)c1cccc(NC(=O)Nc2c[c]ccc2)c1 + hydrogen atom ([H]),470.3
C-H,CN(C)c1c[c]cc(NC(=O)Nc2ccccc2)c1 + hydrogen atom ([H]),470.2
C-H,CN(C)c1[c]ccc(NC(=O)Nc2ccccc2)c1 + hydrogen atom ([H]),468.9
C-H,CN(C)c1[c]c(NC(=O)Nc2ccccc2)ccc1 + hydrogen atom ([H]),461.0
C-N,CN(C)c1c[c]ccc1 + [NH]C(=O)Nc1ccccc1,437.6
C-N,CN(C)c1cccc(NC([NH])=O)c1 + phenyl radical ([c]1ccccc1),433.4
C-N,C[N]C + O=C(Nc1c[c]ccc1)Nc1ccccc1,400.5
N-H,CN(C)c1cccc(NC(=O)[N]c2ccccc2)c1 + hydrogen atom ([H]),380.2
N-H,CN(C)c1cccc([N]C(=O)Nc2ccccc2)c1 + hydrogen atom ([H]),378.8
C-H,[CH2]N(C)c1cccc(NC(=O)Nc2ccccc2)c1 + hydrogen atom ([H]),377.4
C-N,CN(C)c1cccc([NH])c1 + O=[C]Nc1ccccc1,340.8
C-N,CN(C)c1cccc(N[C]=O)c1 + [NH]c1ccccc1,336.8
C-N,methyl radical ([CH3]) + C[N]c1cccc(NC(=O)Nc2ccccc2)c1,298.0

CN(C)c1cccc(OCN)c1C(=O)OCC(=O)C1CCCCC1:

bond,radicals formed,bond dissociation enthalpy (kJ/mol)
C-H,CN(C)c1[c]ccc(OCN)c1C(=O)OCC(=O)C1CCCCC1 + hydrogen atom ([H]),471.0
C-H,CN(C)c1cc[c]c(OCN)c1C(=O)OCC(=O)C1CCCCC1 + hydrogen atom ([H]),468.5
C-H,CN(C)c1c[c]cc(OCN)c1C(=O)OCC(=O)C1CCCCC1 + hydrogen atom ([H]),467.9
N-H,CN(C)c1cccc(OC[NH])c1C(=O)OCC(=O)C1CCCCC1 + hydrogen atom ([H]),430.4
C-C,CN(C)c1[c]c(OCN)ccc1 + O=[C]OCC(=O)C1CCCCC1,420.7
C-H,CN(C)c1cccc(OCN)c1C(=O)OCC(=O)C1[CH]CCCC1 + hydrogen atom ([H]),416.7
C-H,CN(C)c1cccc(OCN)c1C(=O)OCC(=O)C1CC[CH]CC1 + hydrogen atom ([H]),414.8
C-H,CN(C)c1cccc(OCN)c1C(=O)OCC(=O)C1C[CH]CCC1 + hydrogen atom ([H]),413.5
C-O,CN(C)c1ccc[c]c1C(=O)OCC(=O)C1CCCCC1 + NC[O],411.7
C-H,CN(C)c1cccc(O[CH]N)c1C(=O)OCC(=O)C1CCCCC1 + hydrogen atom ([H]),404.4
C-O,CN(C)c1cccc(OCN)c1[C]=O + [O]CC(=O)C1CCCCC1,401.8
C-H,CN(C)c1cccc(OCN)c1C(=O)O[CH]C(=O)C1CCCCC1 + hydrogen atom ([H]),383.5
C-N,C[N]C + NCOc1ccc[c]c1C(=O)OCC(=O)C1CCCCC1,383.5
C-H,[CH2]N(C)c1cccc(OCN)c1C(=O)OCC(=O)C1CCCCC1 + hydrogen atom ([H]),375.9
C-N,[CH2]Oc1cccc(N(C)C)c1C(=O)OCC(=O)C1CCCCC1 + amino radical ([NH2]),373.9
C-H,CN(C)c1cccc(OCN)c1C(=O)OCC(=O)[C]1CCCCC1 + hydrogen atom ([H]),369.9
C-C,CN(C)c1cccc(OCN)c1C(=O)OC[C]=O + [CH]1CCCCC1,347.5
C-C,[CH2]OC(=O)c1c(OCN)cccc1N(C)C + O=[C]C1CCCCC1,346.8
C-O,CN(C)c1cccc(OCN)c1C([O])=O + [CH2]C(=O)C1CCCCC1,315.0
C-N,methyl radical ([CH3]) + C[N]c1cccc(OCN)c1C(=O)OCC(=O)C1CCCCC1,287.0
C-O,CN(C)c1cccc([O])c1C(=O)OCC(=O)C1CCCCC1 + [CH2]N,265.0